## Geometry, computed (gas phase, Å, at the energy minimum)

33
C10H14FN5O3
C -0.019 0.649 1.584
H -0.884 -3.262 -1.574
O -0.901 1.302 2.064
H 1.571 3.232 -1.062
C 0.317 2.546 -2.745
C 0.049 -0.995 3.415
C -0.826 -1.213 -0.987
H 0.719 1.900 -3.524
H -1.690 3.064 -2.093
H 0.406 3.567 -3.110
H -0.395 2.642 0.164
H -1.687 1.778 -3.293
O 0.641 0.881 0.458
N -0.647 -0.117 -1.754
C -0.145 -2.473 -1.468
C 0.717 -2.180 3.535
H -0.021 -0.202 -2.536
H -0.665 -0.469 4.018
O -1.475 -1.237 0.045
H 1.141 -3.981 4.258
H -1.990 1.065 -0.734
N 1.503 -2.355 2.429
H 1.850 1.564 -1.524
F 0.487 -2.283 -2.689
C 1.083 2.329 -1.419
N 0.745 -3.107 4.567
C -1.149 2.183 -2.438
H 0.603 -2.751 -0.727
N 0.482 -0.503 2.217
H -0.150 -3.253 5.004
C -1.063 1.191 -1.287
N 1.358 -1.344 1.631
C 0.035 1.833 -0.425

Structure: Nc1cn(C(=O)O[C@H]2CCC[C@H]2NC(=O)CF)nn1

33
C10H14FN5O3
O 1.630 -3.200 0.626
C 0.726 -0.282 3.007
H -1.173 -0.567 0.826
C 0.264 -4.420 -0.873
N -0.600 4.554 -1.013
C -0.283 -1.168 1.003
C 1.762 -0.148 1.890
H 2.463 -0.980 1.938
N -0.447 2.445 -1.219
H -1.110 -1.504 2.999
H 0.138 0.635 3.081
H -1.701 5.007 -3.980
H 0.387 -2.379 2.653
C -0.105 1.114 -0.910
N -0.439 -2.363 0.198
O 0.516 1.036 0.246
N -0.159 3.493 -0.419
O -0.382 0.211 -1.656
C -0.140 -1.437 2.511
H 1.172 -0.475 3.980
H -1.463 6.096 -2.749
C 0.549 -3.262 0.059
N -1.785 5.173 -2.992
H 1.497 -0.724 -0.218
C -1.096 2.851 -2.354
H -1.228 -2.444 -0.419
H 0.336 -5.349 -0.312
C 0.947 -0.306 0.619
H -1.413 2.155 -3.106
C -1.182 4.206 -2.204
F -0.999 -4.337 -1.436
H 1.002 -4.415 -1.672
H 2.314 0.788 1.896

Structure: Nc1cn(C(=O)O[C@H]2CCC[C@@H]2NC(=O)CF)nn1

39
C14H16FN3O4S
H 1.569 1.314 0.723
H -5.485 0.759 2.705
C -0.985 0.185 -1.756
C -4.615 0.622 2.072
O -6.244 0.891 0.353
N -2.290 0.397 -1.661
H -0.522 -0.861 2.501
H 3.693 2.030 -0.440
H 1.157 -3.538 -1.972
H 5.022 0.858 -0.543
C 1.642 -1.777 -0.902
H -4.152 -0.344 2.260
H -0.248 -2.705 -1.271
C -5.082 0.717 0.651
C 0.708 -2.569 -1.777
C 1.331 -0.271 -0.693
H -4.578 0.704 -1.300
N -4.160 0.608 -0.387
O 2.602 -2.292 -0.382
N -2.119 0.243 0.711
H 0.514 -2.048 -2.713
C -0.161 -0.018 -0.647
C -0.054 -0.099 1.882
S 3.966 1.159 2.206
H -3.861 1.376 2.281
H 3.761 -0.771 0.777
O 3.425 0.399 -1.682
H -0.579 0.182 -2.759
C 2.053 0.540 -1.778
C 3.392 0.247 0.745
F 1.724 0.091 -3.027
H 3.425 0.319 3.094
C -2.798 0.405 -0.419
H -0.122 0.860 2.409
C 3.943 0.962 -0.483
C 1.881 0.260 0.648
H 1.758 1.596 -1.716
O 1.297 -0.469 1.704
C -0.807 0.033 0.585

Structure: CC(=O)Nc1ncc2c(n1)CO[C@H]1[C@H](S)CO[C@@H](F)[C@]21C(C)=O

39
C14H16FN3O4S
H 1.778 -3.477 -2.367
H -1.613 3.053 1.592
C 3.636 -3.018 -1.412
H -0.904 -0.746 1.932
N 1.148 -1.450 -0.810
C 2.431 -3.889 -1.603
N 3.473 -1.694 -1.013
H -0.650 1.364 -2.616
H -1.170 3.045 -2.912
C -1.412 2.391 -0.910
C 0.136 -0.636 -0.497
C 1.646 1.100 -0.016
H -1.168 0.531 3.980
C -1.460 0.983 3.038
O -2.276 -0.326 -0.413
H 2.789 -4.871 -1.893
H 1.898 2.102 0.298
C 0.314 0.677 -0.076
C -0.675 2.377 -2.215
C -1.773 -0.089 2.000
H 4.347 -1.201 -0.906
H -4.106 -0.290 2.327
O -2.403 3.060 -0.729
N 2.670 0.318 -0.328
F 0.319 3.347 1.214
C 2.366 -0.933 -0.710
C -0.892 1.522 0.262
S -3.118 -1.167 2.544
H -2.343 1.610 3.206
H -1.300 -2.077 0.121
C -0.698 2.467 1.455
C -2.048 0.573 0.650
C -1.229 -1.255 -0.599
H 0.360 2.688 -2.065
O -0.365 1.785 2.613
H -2.960 1.167 0.727
H -1.360 -1.678 -1.592
H 1.846 -3.946 -0.688
O 4.767 -3.416 -1.592

Structure: CC(=O)Nc1ncc2c(n1)CO[C@H]1[C@H](S)CO[C@@H](F)[C@@]21C(C)=O